# Computed isomers of C11H23N3O2 (gas phase, 298.15 K, ±0.7 kcal/mol)

isomer	ΔH relative to the lowest isomer listed (kcal/mol)
CC(=O)NC[C@H](CN)C(=O)NCC(C)(C)C	0.0
CC[C@]1(OC)NCN(C(N)=O)[C@H]1C(C)(C)C	23.0
NN[C@H]1CCCCC[C@](CCO)(C(N)=O)C1	46.9
C[C@H]1CC[C@@H](OCC2NCCN2)[C@@H](NO)C1	77.9